**Geometry, computed (gas phase, Å, at the energy minimum)**

23
C6H13NO2Si
H 0.386 1.395 -2.732
H -1.317 -1.258 -2.496
C 1.813 -1.305 -1.631
C -1.469 1.078 1.554
H 1.821 -2.318 -1.226
H -1.680 1.118 0.490
N 0.145 0.192 3.230
H 2.764 -0.835 -1.374
C -1.230 -1.166 -1.412
O 1.150 -0.425 3.545
H -2.313 0.621 2.068
H -0.418 2.015 -1.292
C 0.581 -0.293 0.903
H -2.098 -0.613 -1.054
Si 0.376 -0.325 -0.964
C -0.221 0.299 1.788
C 0.422 1.414 -1.641
O -0.606 0.746 4.023
H 1.762 -1.381 -2.718
H 1.341 1.920 -1.346
H 1.436 -0.802 1.337
H -1.275 -2.169 -0.987
H -1.371 2.092 1.936
SMILES: C/C(=C\[Si](C)(C)C)[N+](=O)[O-]

31
C12H18Si
H -0.038 0.829 -2.108
C 0.814 0.297 -1.696
C -3.033 1.544 1.374
H 1.660 0.987 -1.688
H -3.718 1.364 -1.790
C 1.122 -2.160 1.166
H -2.032 3.747 -0.746
H -0.627 -0.220 1.407
H 3.186 -0.390 -0.848
C 3.784 -2.011 0.406
C -1.221 3.044 -0.550
H 1.721 -3.802 2.401
C 2.855 -1.130 -0.134
H 0.081 -2.243 1.443
H 4.105 -3.665 1.739
H -0.623 3.443 0.271
H 1.069 -0.522 -2.369
H -3.338 -0.282 -1.281
C -2.902 0.684 -1.539
C 2.047 -3.046 1.700
H -2.499 1.967 2.226
H -3.440 0.579 1.680
H -3.873 2.202 1.146
H -0.586 3.012 -1.435
C 0.525 -0.218 -0.311
C 3.385 -2.973 1.326
Si -1.907 1.361 -0.105
H 4.820 -1.948 0.104
C -0.550 0.181 0.398
C 1.510 -1.177 0.248
H -2.297 0.546 -2.435
SMILES: C/C(=C\[Si](C)(C)C)c1ccccc1

28
C10H16SSi
H 1.761 1.306 -1.454
Si -0.666 1.119 -0.922
C -2.116 2.241 -1.291
H -0.972 -1.124 3.406
H 0.778 2.209 -2.604
H -3.052 1.807 -0.935
C -0.663 0.923 0.940
C 1.793 -1.066 0.420
C 0.888 1.952 -1.549
H -2.215 2.414 -2.364
H 2.289 -0.118 0.276
H -1.067 -0.339 -2.865
C 2.293 -2.315 -0.039
C -0.443 -0.199 3.171
H 1.089 2.873 -1.000
H -1.805 -1.022 -1.415
H -1.993 3.212 -0.808
H 1.609 -4.403 0.085
H -1.197 1.696 1.493
H 3.213 -2.435 -0.589
C 1.478 -3.356 0.302
C -0.199 -0.092 1.691
H -0.069 -1.183 -1.677
C 0.606 -1.175 1.095
H 0.502 -0.228 3.714
C -0.919 -0.512 -1.797
S 0.113 -2.824 1.187
H -1.036 0.640 3.528
SMILES: C/C(=C/[Si](C)(C)C)c1cccs1

25
C12H11NO
H -2.829 2.423 -0.448
C -0.521 -0.867 0.068
O 1.043 2.733 0.803
N 2.246 -5.387 1.052
H -0.354 -4.131 -0.891
C -0.829 -2.056 -0.604
C 0.499 -0.884 1.027
C 1.649 -4.417 0.844
H 1.256 1.060 -0.476
C -1.795 2.749 -0.530
H 0.718 0.012 1.590
H -2.380 0.179 -0.329
H -1.653 3.208 -1.509
C 0.911 -3.215 0.583
H -1.628 -2.060 -1.333
C -0.856 1.599 -0.331
C 1.213 -2.045 1.282
H 0.475 4.056 -0.755
C 0.597 1.897 -0.284
H 1.996 -2.054 2.026
C -1.314 0.342 -0.209
C -0.119 -3.220 -0.360
H -1.618 3.518 0.223
H 2.150 3.324 -0.911
C 1.141 3.235 -0.529
SMILES: C/C(=C/c1ccc(C#N)cc1)[C@H]1CO1

23
C11H10FN
C -0.021 0.294 -1.231
C 1.615 1.056 0.362
H -1.544 -2.570 2.908
H 2.148 0.923 1.294
H -2.896 -1.124 1.375
C -0.940 -2.787 2.025
C 0.373 -1.021 0.876
H -2.022 0.017 0.329
C 1.212 2.322 -1.641
N 1.733 4.371 -3.141
C 1.898 2.151 -0.437
H -1.442 -3.589 1.482
H 1.248 -1.444 1.359
H -0.737 -0.445 -1.560
H 0.034 -3.148 2.349
C 0.639 0.124 -0.008
C 1.500 3.454 -2.473
C -2.108 -1.024 0.630
C -0.818 -1.574 1.154
H 2.645 2.872 -0.140
H -0.253 1.512 -2.984
C 0.257 1.386 -2.040
F -2.519 -1.754 -0.489
SMILES: C/C(=C/c1ccc(C#N)cc1)CF